## Computed geometry of C#Cc1cccc(C(=O)OCF)c1, C10H7FO2 (isolated molecules, Å, at the energy minimum)

20
C#Cc1cccc(C(=O)OCF)c1
O 0.0626 1.9666 1.2553
H -4.5613 -2.3083 -1.2756
C 0.6984 0.0811 -0.0127
C -3.5383 -2.0445 -1.1707
C -2.3764 -1.7422 -1.0484
C 1.6920 -0.6992 -0.6026
H -0.2801 -3.0341 -2.0666
H 1.2825 3.5648 1.6740
H 2.1045 -2.4270 -1.8011
H 2.7255 -0.4147 -0.4704
O 2.2671 1.6022 0.9375
C 0.0013 -2.1635 -1.4920
C 0.3852 3.0780 2.0423
C -0.9987 -1.3861 -0.8992
H -0.4895 3.7192 2.0353
F 0.6139 2.6699 3.3244
C 1.3388 -1.8193 -1.3416
C 1.1263 1.2705 0.7638
H -1.4104 0.3445 0.3045
C -0.6434 -0.2580 -0.1563

Rotational constants (GHz): 1.455, 0.445, 0.351